# Calculated reaction enthalpies from bond strengths (gas phase, 298.15 K, bond dissociation enthalpies in kcal/mol, ±0.5 kcal/mol)

OCCn1ncnn1 + methane (C) → methanol (CO) + CCn1ncnn1
Broken: O-C in OCCn1ncnn1 96.7, C-H in methane (C) 104.7
Formed: O-C in methanol (CO) 91.8, C-H in CCn1ncnn1 103.4
ΔH = 201.4 - 195.2 = 6.2 kcal/mol

Nc1cc(C(=O)O)no1 + methane (C) → COC(=O)c1cc(N)on1 + hydrogen ([H][H])
Broken: O-H in Nc1cc(C(=O)O)no1 111.7, C-H in methane (C) 104.7
Formed: O-C in COC(=O)c1cc(N)on1 89.2, H-H in hydrogen ([H][H]) 104.1
ΔH = 216.4 - 193.3 = 23.1 kcal/mol